Geometry, calculated (isolated molecules, Å, at the energy minimum):

29
C12H15NO
O -0.179 -0.426 -2.511
C 0.877 -0.873 0.147
H 1.243 1.238 -0.031
C -1.555 -1.364 0.593
H 2.216 1.596 -3.105
H -3.633 -1.695 1.038
C -2.686 -0.460 2.515
C -3.878 -0.306 3.297
H 3.890 1.287 -2.678
H 3.250 -0.022 -0.721
C 1.153 0.377 -0.703
H -1.573 -1.948 -0.318
C -1.499 0.152 2.924
H -1.485 0.736 3.833
H 1.740 -1.043 0.795
H 2.394 -0.665 -2.108
H 2.902 2.322 -1.651
C -0.011 0.680 -1.630
H 0.192 1.594 -2.194
N -4.842 -0.180 3.928
H -0.895 -0.225 -3.115
H -0.918 0.841 -1.042
H 0.568 0.471 2.482
C -0.362 -0.757 0.987
H 0.792 -1.733 -0.517
C -0.352 -0.001 2.161
C -2.712 -1.222 1.346
C 2.891 1.422 -2.268
C 2.473 0.205 -1.455
SMILES: CC[C@@H](CO)Cc1ccc(C#N)cc1

21
C6H11BrO2S
H 0.732 -1.184 -0.848
H 1.237 1.776 -1.893
H -0.441 -3.187 0.346
H -1.295 -2.944 1.896
H -0.786 2.120 0.367
C 0.394 -0.371 -0.210
C 0.984 1.903 -0.839
H 1.539 0.991 1.035
H 2.459 0.346 -0.315
H -1.100 2.446 -1.346
H 1.409 2.845 -0.498
O -0.766 -0.178 2.125
C -0.836 0.349 -0.793
C -1.014 -2.488 0.949
C -0.527 1.833 -0.655
H -1.898 -2.141 0.421
H -1.774 0.063 -0.330
O 1.238 -1.630 1.914
C 1.481 0.712 -0.018
Br -1.052 -0.145 -2.677
S 0.017 -1.115 1.368
SMILES: CS(=O)(=O)[C@@H]1CCC[C@H]1Br